**Calculated isomers of C8H13N3O (isolated molecules, 298.15 K, machine-learned potential, ±0.5 kcal/mol)**

isomer,relative enthalpy (kcal/mol)
C[C@H](CCCO)c1cnnnc1,33.6
NCc1ccc(NO)c(CN)c1,22.3
CN(CO)c1cccc(NN)c1,16.7
CO[C@H]1CCCCc2nn[nH]c21,13.1
[N-]=[N+]=C[C@H]1CCC[C@@H](C(N)=O)C1,4.7
CC(=O)NN1CCC(C#N)CC1,0.0